# Geometry and vibrations, computed (gas phase, Å, at the energy minimum)

## NC(=O)[C@H]1CN1c1ccc(C(F)(F)F)cc1, C10H9F3N2O

25
NC(=O)[C@H]1CN1c1ccc(C(F)(F)F)cc1
N -2.59 1.25 2.85
C -2.55 -0.09 2.64
O -2.97 -0.92 3.42
C -1.96 -0.49 1.32
C -2.58 -0.04 0.04
N -1.33 0.54 0.51
C -0.13 0.23 -0.16
C 0.98 -0.19 0.57
C 2.18 -0.43 -0.08
C 2.28 -0.25 -1.45
C 3.59 -0.46 -2.14
F 4.31 0.68 -2.20
F 3.43 -0.87 -3.41
F 4.35 -1.36 -1.52
C 1.18 0.18 -2.18
C -0.03 0.42 -1.54
H -2.91 1.58 3.74
H -2.07 1.85 2.24
H -1.51 -1.48 1.33
H -3.44 0.61 0.07
H -2.52 -0.73 -0.79
H 0.89 -0.33 1.64
H 3.04 -0.76 0.49
H 1.25 0.31 -3.25
H -0.89 0.75 -2.10

Frequencies (harmonic, cm-1): 7, 41, 49, 66, 86, 147, 170, 208, 255, 283, 340, 369, 384, 410, 419, 444, 507, 531, 544, 586, 600, 613, 635, 646, 719, 752, 774, 807, 824, 843, 863, 934, 968, 972, 987, 1028, 1032, 1084, 1091, 1121, 1127, 1136, 1158, 1175, 1192, 1205, 1208, 1308, 1333, 1339, 1358, 1368, 1439, 1450, 1510, 1560, 1606, 1631, 1666, 1776, 3125, 3174, 3191, 3193, 3211, 3214, 3227, 3588, 3732
Zero-point energy: 481 kJ/mol
Entropy at 298.15 K (vibrations below 60 cm^-1 counted as 60): 500.4 J/(mol K)
Rotational constants (GHz): 1.643, 0.202, 0.193

## NC(=O)[C@H]1CN1c1ccc(F)cc1, C9H9FN2O

22
NC(=O)[C@H]1CN1c1ccc(F)cc1
N 3.22 -1.25 -0.19
C 2.97 -0.03 -0.73
O 3.83 0.77 -1.05
C 1.52 0.27 -0.94
C 0.68 -0.59 -1.83
N 0.54 -0.66 -0.38
C -0.62 -0.12 0.21
C -0.51 0.76 1.28
C -1.65 1.25 1.91
C -2.89 0.84 1.46
F -3.99 1.31 2.06
C -3.03 -0.03 0.40
C -1.88 -0.51 -0.23
H 2.45 -1.77 0.20
H 4.17 -1.48 0.04
H 1.28 1.32 -0.93
H 1.13 -1.46 -2.29
H -0.11 -0.10 -2.38
H 0.47 1.07 1.63
H -1.58 1.94 2.75
H -4.02 -0.33 0.07
H -1.97 -1.20 -1.06

Frequencies (harmonic, cm-1): 41, 59, 79, 106, 184, 240, 272, 353, 359, 389, 425, 439, 462, 535, 545, 560, 630, 645, 688, 724, 778, 819, 822, 843, 856, 930, 950, 966, 969, 1028, 1031, 1083, 1112, 1121, 1133, 1156, 1170, 1203, 1261, 1301, 1316, 1323, 1366, 1436, 1449, 1509, 1550, 1604, 1645, 1661, 1773, 3124, 3175, 3191, 3192, 3217, 3218, 3225, 3586, 3732
Zero-point energy: 446 kJ/mol
Entropy at 298.15 K (vibrations below 60 cm^-1 counted as 60): 442.0 J/(mol K)
Rotational constants (GHz): 2.414, 0.361, 0.336

## NC(=O)N1C[C@H]1C(F)F, C4H6F2N2O

15
NC(=O)N1C[C@H]1C(F)F
N -1.10 0.83 1.87
C -0.31 -0.26 1.65
O 0.31 -0.84 2.51
N -0.31 -0.64 0.28
C 0.91 -1.25 -0.21
C 0.56 0.14 -0.60
C -0.05 0.44 -1.93
F 0.92 0.77 -2.82
F -0.88 1.51 -1.82
H -1.30 1.06 2.83
H -1.74 1.11 1.16
H 0.76 -2.05 -0.92
H 1.71 -1.37 0.50
H 1.13 0.95 -0.17
H -0.62 -0.40 -2.33

Frequencies (harmonic, cm-1): 40, 70, 103, 180, 278, 321, 355, 400, 456, 499, 544, 588, 652, 776, 812, 891, 952, 1036, 1075, 1109, 1121, 1131, 1145, 1183, 1211, 1260, 1344, 1381, 1385, 1493, 1524, 1627, 1794, 3109, 3141, 3166, 3240, 3610, 3743
Zero-point energy: 292 kJ/mol
Entropy at 298.15 K (vibrations below 60 cm^-1 counted as 60): 390.1 J/(mol K)
Rotational constants (GHz): 3.385, 0.990, 0.811

## NC(=O)N1C[C@H]1O, C3H6N2O2

13
NC(=O)N1C[C@H]1O
N 0.95 1.83 0.56
C 0.94 0.82 -0.35
O 1.37 0.93 -1.48
N 0.37 -0.36 0.18
C -0.19 -1.30 -0.80
C -1.07 -0.50 0.07
O -1.76 -0.99 1.15
H 1.49 2.65 0.33
H 0.83 1.60 1.53
H -0.01 -2.34 -0.56
H -0.09 -1.02 -1.84
H -1.61 0.33 -0.37
H -1.21 -1.66 1.58

Frequencies (harmonic, cm-1): 48, 166, 215, 277, 362, 419, 445, 486, 541, 642, 766, 806, 860, 919, 1042, 1093, 1107, 1128, 1138, 1194, 1285, 1339, 1378, 1458, 1513, 1624, 1788, 3133, 3188, 3233, 3612, 3746, 3828
Zero-point energy: 268 kJ/mol
Entropy at 298.15 K (vibrations below 60 cm^-1 counted as 60): 348.4 J/(mol K)
Rotational constants (GHz): 5.419, 2.008, 1.578

## NC(=O)N1C[C@H]1c1cccs1, C7H8N2OS

19
NC(=O)N1C[C@H]1c1cccs1
N -2.83 0.85 -0.64
C -2.52 -0.48 -0.61
O -3.34 -1.37 -0.56
N -1.12 -0.69 -0.66
C -0.63 -1.89 -0.01
C -0.40 -0.56 0.62
C 0.90 0.13 0.57
C 1.65 0.45 -0.53
C 2.88 1.08 -0.20
C 3.04 1.22 1.15
S 1.70 0.60 2.02
H -2.12 1.49 -0.96
H -3.79 1.08 -0.81
H 0.20 -2.37 -0.51
H -1.38 -2.54 0.43
H -1.02 -0.34 1.48
H 1.31 0.25 -1.54
H 3.60 1.41 -0.92
H 3.86 1.67 1.68

Frequencies (harmonic, cm-1): 31, 41, 77, 142, 190, 262, 320, 375, 391, 471, 515, 532, 574, 586, 648, 709, 730, 761, 771, 813, 855, 868, 920, 925, 946, 1042, 1054, 1096, 1105, 1118, 1134, 1156, 1190, 1250, 1277, 1373, 1390, 1434, 1489, 1508, 1582, 1624, 1788, 3134, 3144, 3216, 3228, 3237, 3256, 3607, 3739
Zero-point energy: 381 kJ/mol
Entropy at 298.15 K (vibrations below 60 cm^-1 counted as 60): 421.2 J/(mol K)
Rotational constants (GHz): 2.520, 0.498, 0.488

## NC(=O)N1C[C@H]1c1ccncc1, C8H9N3O

21
NC(=O)N1C[C@H]1c1ccncc1
N 1.77 1.89 -1.90
C 1.07 0.87 -2.45
O 0.75 0.81 -3.62
N 0.75 -0.12 -1.49
C -0.40 -0.95 -1.80
C -0.51 0.11 -0.76
C -0.52 -0.21 0.69
C 0.44 -1.03 1.27
C 0.35 -1.30 2.63
N -0.60 -0.82 3.43
C -1.51 -0.02 2.87
C -1.52 0.31 1.52
H 2.22 1.74 -1.01
H 2.19 2.55 -2.54
H -0.88 -0.77 -2.75
H -0.30 -1.98 -1.48
H -1.07 0.99 -1.05
H 1.24 -1.44 0.68
H 1.08 -1.94 3.11
H -2.28 0.37 3.52
H -2.28 0.96 1.12

Frequencies (harmonic, cm-1): 32, 43, 74, 144, 189, 258, 356, 364, 385, 386, 470, 540, 546, 582, 645, 676, 748, 770, 783, 814, 847, 890, 920, 971, 983, 1006, 1008, 1038, 1088, 1100, 1112, 1119, 1137, 1181, 1230, 1243, 1253, 1280, 1354, 1375, 1428, 1453, 1506, 1534, 1612, 1623, 1651, 1790, 3134, 3147, 3172, 3175, 3192, 3203, 3236, 3610, 3742
Zero-point energy: 438 kJ/mol
Entropy at 298.15 K (vibrations below 60 cm^-1 counted as 60): 423.6 J/(mol K)
Rotational constants (GHz): 2.610, 0.474, 0.469